Bonds broken and formed (calculated, isolated molecules, 298.15 K, bond dissociation enthalpies in kJ/mol, ±2 kJ/mol)

CC(=O)CSCN(C)C + CCl -> CC(C)=O + CN(C)CSCCl; broken C-C in CC(=O)CSCN(C)C 319.8, C-Cl in CCl 349.7; formed C-C in CC(C)=O 352.2, C-Cl in CN(C)CSCCl 319.6; ΔH 669.5 - 671.8 = -2.3 kJ/mol